Acidities, calculated (gas phase, 298.15 K, ±2 kJ/mol)

COC(O)(C=O)CF:

ion formed: atom, deprotonation enthalpy (kJ/mol)
COC([O-])(C=O)CF: O, 1459

COC(O)(CCF)SC:

COC([O-])(CCF)SC: O, 1432

COC(O)(CN)C(N)=O:

COC(O)(CN)C([NH-])=O: N, 1463
COC([O-])(CN)C(N)=O: O, 1495

COC(O)(CO)CS:

COC(O)(CO)C[S-]: S, 1416
COC([O-])(CO)CS: O, 1453

COC(O)(CO)P(C)C:

COC([O-])(CO)P(C)C: O, 1445